Electron affinities of radicals, calculated (gas phase, 298.15 K, machine-learned potential, ±2 kJ/mol):

radical	anion	electron affinity (kJ/mol)
O=C1[CH]C(Cc2ccccc2)CCN1	O=C1[CH-]C(Cc2ccccc2)CCN1	152.5
O=C1[CH]C(CO)CCN1c1ccccc1	O=C1[CH-]C(CO)CCN1c1ccccc1	182.5
[O]CC1CCN(c2ccccc2)C(=O)C1	O=C1CC(C[O-])CCN1c1ccccc1	233.7
O=C1CC(Cc2ccccc2)CC[N]1	O=C1CC(Cc2ccccc2)CC[N-]1	239.2